Effects of one substituent (calculated, isolated molecules, 298.15 K, from a machine-learned potential, ±1.8 kJ/mol):

Bond dissociation enthalpy

substituent  molecule         product                     bond dissociation enthalpy (kJ/mol)
amino        C=CCCCCCN        [CH2]CCCC=C + [CH2]N        341.7
ethyl        C=CCCCCCCC       [CH2]CCCC=C + [CH2]CC       369.0
acetamido    C=CCCCCCNC(C)=O  [CH2]CCCC=C + [CH2]NC(C)=O  347.5
chloro       C=CCCCCCCl       [CH2]CCCC=C + [CH2]Cl       371.0
methoxy      C=CCCCCCOC       [CH2]CCCC=C + [CH2]OC       362.1

substituent    molecule                         product                                  bond dissociation enthalpy (kJ/mol)
fluoro         C=CC=C=CCF                       C=C[C]=C=CCF + [H]                       361.4
4-nitrophenyl  C=CC=C=CCc1ccc([N+](=O)[O-])cc1  C=C[C]=C=CCc1ccc([N+](=O)[O-])cc1 + [H]  362.2
tert-butyl     C=CC=C=CCC(C)(C)C                C=C[C]=C=CCC(C)(C)C + [H]                359.5
H              C=CC=C=CC                        C=C[C]=C=CC + [H]                        359.3
aminomethyl    C=CC=C=CCCN                      C=C[C]=C=CCCN + [H]                      358.3

Oxidation of the C(=O)-H group with hydrogen peroxide with OO

substituent    molecule                              product                                      reaction enthalpy (kJ/mol)
H              CC([SiH3])CC=O                        CC([SiH3])CC(=O)O + O                        -371.3
cyano          N#CCC([SiH3])CC=O                     N#CCC([SiH3])CC(=O)O + O                     -370.5
benzyl         O=CCC([SiH3])CCc1ccccc1               O=C(O)CC([SiH3])CCc1ccccc1 + O               -370.2
4-pyridyl      O=CCC([SiH3])Cc1ccncc1                O=C(O)CC([SiH3])Cc1ccncc1 + O                -369.4
4-nitrophenyl  O=CCC([SiH3])Cc1ccc([N+](=O)[O-])cc1  O=C(O)CC([SiH3])Cc1ccc([N+](=O)[O-])cc1 + O  -371.5